# Computed bond dissociation enthalpies of O=C(O)CCN=CO (isolated molecules, 298.15 K, ±1.9 kJ/mol)

bond: radicals formed; bond dissociation enthalpy (kJ/mol)
- C-O: O=[C]CCN=CO + [OH] (hydroxyl radical); 459.9
- C-C: O=[C]O + [CH2]CN=CO; 395.8
- C-C: [CH2]C(=O)O + [CH2]N=CO; 324.4
- C-N: [CH2]CC(=O)O + [N]=CO; 351.9
- C-O: [CH]=NCCC(=O)O + [OH] (hydroxyl radical); 453.7
- O-H: [O]C(=O)CCN=CO + [H] (hydrogen atom); 460.7
- C-H: O=C(O)[CH]CN=CO + [H] (hydrogen atom); 399.2
- C-H: O=C(O)C[CH]N=CO + [H] (hydrogen atom); 378.2
- C-H: O=C(O)CCN=[C]O + [H] (hydrogen atom); 435.8
- O-H: [O]C=NCCC(=O)O + [H] (hydrogen atom); 415.4